Geometry, calculated (gas phase, Å, at the energy minimum):

30
C14H13NO2
H 5.110 -1.960 1.015
C -1.281 1.088 -0.728
O -1.559 3.567 -1.252
H 0.128 -1.235 1.867
N -0.210 2.508 0.366
H -5.492 -1.013 -1.068
H 0.168 3.211 0.981
C -4.605 0.383 0.338
H -0.778 0.662 -1.594
C 3.066 -0.220 -0.403
C 1.943 0.592 -0.322
H -5.314 0.627 1.107
C 3.153 -1.406 0.326
H 3.890 0.071 -1.043
C -4.653 -0.420 -0.751
H -3.031 -0.800 -2.274
H 1.896 1.511 -0.892
C 4.384 -2.265 0.260
C -3.370 -0.310 -1.379
C 0.871 0.236 0.495
C -1.106 2.626 -0.662
C 2.078 -1.757 1.141
C -0.375 1.063 0.552
H 2.122 -2.674 1.715
H 4.867 -2.185 -0.712
H -0.962 0.818 1.438
C -2.647 0.553 -0.622
H 4.142 -3.311 0.438
C 0.953 -0.946 1.228
O -3.390 0.986 0.437
SMILES: Cc1ccc([C@H]2NC(=O)[C@@H]2c2ccco2)cc1

16
C6H6N2O2
O 0.629 -3.063 -1.163
C -0.835 1.967 1.209
H 1.222 0.605 0.209
H -1.676 -0.062 1.017
C 0.362 -0.066 0.205
O -0.387 1.087 2.244
H -0.068 2.604 0.788
C -0.763 0.524 0.990
C 0.737 -0.021 -2.321
H -1.798 2.427 1.385
H 1.109 -1.843 1.384
N 1.345 0.452 -3.183
C 0.494 -1.977 -0.686
C -0.002 -0.594 -1.213
N 0.701 -1.446 0.554
H -1.071 -0.594 -1.420
SMILES: N#C[C@H]1C(=O)N[C@@H]1[C@@H]1CO1